## Bond lengths and angles (computed, isolated molecules, atoms numbered as in the SMILES, hydrogens last)

### C#CCC[C@H](CO)CCl

bond: length (Å)
C1#C2: 1.206
C2-C3: 1.462
C3-C4: 1.531
C4-C5: 1.530
C5-C6: 1.517
C6-O7: 1.425
C5-C8: 1.519
C8-Cl9: 1.790

angle: value (degrees)
C1-C2-C3: 178.2
C2-C3-C4: 112.7
C3-C4-C5: 113.9
C4-C5-C6: 112.2
C4-C5-C8: 108.0
C6-C5-C8: 111.7
C5-C6-O7: 108.1
C5-C8-Cl9: 112.2

### CCc1cccc(NC(=O)CO)c1

bond: length (Å)
C1-C2: 1.528
C2-C3: 1.504
C3:C4: 1.392
C4:C5: 1.390
C5:C6: 1.386
C6:C7: 1.396
C7-N8: 1.409
N8-C9: 1.356
C9=O10: 1.219
C9-C11: 1.523
C11-O12: 1.396
C7:C13: 1.393
C13:C3: 1.396

angle: value (degrees)
C1-C2-C3: 111.5
C2-C3-C4: 120.7
C2-C3-C13: 119.5
C4-C3-C13: 119.7
C3-C4-C5: 120.2
C4-C5-C6: 120.3
C5-C6-C7: 119.8
C6-C7-N8: 116.9
C6-C7-C13: 120.1
N8-C7-C13: 123.1
C7-N8-C9: 129.1
N8-C9-O10: 125.5
N8-C9-C11: 114.7
O10-C9-C11: 119.8

### C=C[C@H](O/C=C/C(C)=O)C1CC1

bond: length (Å)
C1=C2: 1.330
C2-C3: 1.498
C3-O4: 1.438
O4-C5: 1.338
C5=C6: 1.343
C6-C7: 1.475
C7-C8: 1.508
C7=O9: 1.218
C3-C10: 1.499
C10-C11: 1.500
C11-C12: 1.504
C12-C10: 1.499

angle: value (degrees)
C1-C2-C3: 123.8
C2-C3-O4: 110.5
C2-C3-C10: 111.7
O4-C3-C10: 106.2
C3-O4-C5: 118.1
O4-C5-C6: 128.9
C5-C6-C7: 118.5
C6-C7-C8: 115.7
C6-C7-O9: 123.0
C8-C7-O9: 121.3
C3-C10-C11: 118.0
C3-C10-C12: 118.6
C11-C10-C12: 60.2
C10-C11-C12: 59.9